Vibrations, computed (isolated molecules, harmonic)

N[C@H](C=O)/C=C/C1CC1, C7H11NO:

Vibrational wavenumbers, cm⁻¹: 42, 67, 113, 123, 173, 241, 293, 332, 342, 401, 501, 550, 694, 781, 803, 825, 826, 860, 870, 927, 994, 995, 1023, 1051, 1081, 1102, 1131, 1138, 1161, 1204, 1225, 1231, 1255, 1323, 1360, 1367, 1409, 1416, 1472, 1516, 1634, 1713, 1781, 2931, 2951, 3123, 3146, 3154, 3158, 3168, 3236, 3249, 3517, 3621
Zero-point energy: 446 kJ/mol
Entropy at 298.15 K (vibrations below 60 cm^-1 counted as 60): 409.0 J/(mol K)
Rotational constants (GHz): 3.743, 0.707, 0.655

N[C@H](C=O)/C=C\C1CC1, C7H11NO:

Vibrational wavenumbers, cm⁻¹: 27, 56, 75, 131, 154, 209, 269, 309, 338, 398, 532, 612, 725, 750, 775, 813, 831, 872, 918, 922, 967, 986, 1005, 1033, 1054, 1079, 1127, 1141, 1175, 1205, 1224, 1240, 1280, 1302, 1346, 1391, 1410, 1460, 1475, 1512, 1671, 1707, 1779, 2924, 3035, 3138, 3147, 3151, 3166, 3181, 3234, 3248, 3494, 3571
Zero-point energy: 446 kJ/mol
Entropy at 298.15 K (vibrations below 60 cm^-1 counted as 60): 414.9 J/(mol K)
Rotational constants (GHz): 3.472, 0.780, 0.700

N[C@H](C=O)/C=C\CCO, C6H11NO2:

Vibrational wavenumbers, cm⁻¹: 54, 73, 90, 161, 188, 206, 262, 293, 329, 382, 446, 540, 576, 710, 755, 761, 820, 843, 930, 947, 994, 1006, 1032, 1043, 1092, 1110, 1170, 1200, 1230, 1262, 1289, 1314, 1349, 1382, 1400, 1408, 1439, 1445, 1493, 1514, 1662, 1704, 1782, 2936, 3003, 3041, 3048, 3092, 3095, 3137, 3161, 3485, 3564, 3602
Zero-point energy: 448 kJ/mol
Entropy at 298.15 K (vibrations below 60 cm^-1 counted as 60): 411.8 J/(mol K)
Rotational constants (GHz): 3.038, 0.926, 0.783

N[C@H](C=O)/C=C/c1ccc(F)cc1, C10H10FNO:

Vibrational wavenumbers, cm⁻¹: 21, 50, 71, 89, 129, 200, 225, 251, 314, 322, 346, 406, 421, 435, 487, 529, 556, 646, 722, 730, 786, 818, 826, 836, 868, 873, 891, 957, 976, 988, 994, 1033, 1104, 1119, 1166, 1179, 1222, 1228, 1257, 1272, 1315, 1323, 1334, 1371, 1378, 1412, 1447, 1552, 1636, 1641, 1656, 1694, 1781, 2957, 3009, 3139, 3147, 3182, 3196, 3217, 3219, 3509, 3612
Zero-point energy: 473 kJ/mol
Entropy at 298.15 K (vibrations below 60 cm^-1 counted as 60): 461.3 J/(mol K)
Rotational constants (GHz): 2.627, 0.272, 0.262

N[C@H](C=O)/C=C\c1ccc(F)cc1, C10H10FNO:

Vibrational wavenumbers, cm⁻¹: 37, 67, 89, 110, 147, 153, 192, 267, 307, 321, 370, 414, 427, 449, 497, 572, 616, 653, 709, 720, 771, 785, 834, 840, 861, 876, 928, 965, 986, 998, 1014, 1035, 1060, 1119, 1168, 1185, 1211, 1223, 1267, 1272, 1323, 1336, 1342, 1360, 1408, 1436, 1455, 1554, 1633, 1656, 1667, 1692, 1781, 2936, 2990, 3138, 3159, 3180, 3181, 3214, 3217, 3485, 3570
Zero-point energy: 474 kJ/mol
Entropy at 298.15 K (vibrations below 60 cm^-1 counted as 60): 456.5 J/(mol K)
Rotational constants (GHz): 1.925, 0.352, 0.323

N/C=C/[C@H](C=O)C(=O)O, C5H7NO3:

Vibrational wavenumbers, cm⁻¹: 48, 68, 91, 146, 155, 213, 306, 358, 374, 389, 496, 567, 596, 612, 660, 799, 821, 854, 969, 976, 1041, 1070, 1142, 1164, 1219, 1268, 1286, 1333, 1368, 1392, 1438, 1658, 1733, 1779, 1830, 2943, 3062, 3169, 3177, 3577, 3686, 3771
Zero-point energy: 321 kJ/mol
Entropy at 298.15 K (vibrations below 60 cm^-1 counted as 60): 409.3 J/(mol K)
Rotational constants (GHz): 2.554, 0.973, 0.816